Geometry, calculated (isolated molecules, Å, at the energy minimum)

O=[N+]([O-])c1ccc([C@@H]2C[C@@H]3CCC[C@H]2C3)cc1, C14H17NO2:

Rotational constants (GHz): 1.314, 0.231, 0.224

34
O=[N+]([O-])c1ccc([C@@H]2C[C@@H]3CCC[C@H]2C3)cc1
C 1.4263 1.4213 -0.5755
H 1.6763 -1.3265 0.7416
C 1.1618 3.3195 0.8449
H 0.3536 2.9739 2.7932
H -1.3225 0.1354 -1.2432
C 0.6466 2.5248 1.8575
H -2.3827 -2.6982 -1.6154
H -1.5579 -1.6926 -2.7969
H 1.7482 1.0066 -1.5193
C -0.4247 -1.5957 0.8851
C -1.9564 -0.6954 -0.9237
C 0.8252 -1.4506 -1.2266
O 0.9433 5.2008 2.1564
H -1.8443 0.0398 1.0982
H 0.6243 -0.6724 -1.9623
C 0.8016 -0.9097 0.2315
C 0.8999 0.5858 0.4121
H 0.1260 0.5366 2.4174
C -0.2670 -2.5365 -1.2761
H -2.9829 -0.3898 -1.1282
C 1.5583 2.7894 -0.3703
O 1.7482 5.4401 0.1599
H 0.4871 -3.5265 0.5057
C -1.6017 -1.9423 -1.7348
H -0.2961 -1.6842 1.9651
H -1.2788 -3.5577 0.3876
C -1.7617 -0.9144 0.5763
H 0.0146 -3.3645 -1.9263
H 1.8041 -1.8685 -1.4590
C -0.3901 -2.9573 0.1901
H -2.5581 -1.5555 0.9637
N 1.2943 4.7619 1.0705
H 1.9621 3.4396 -1.1302
C 0.5232 1.1629 1.6310

OB(O)[C@@H]1C[C@H]2CCC[C@@H]1C2, C8H15BO2:

Rotational constants (GHz): 2.110, 0.780, 0.699

26
OB(O)[C@@H]1C[C@H]2CCC[C@@H]1C2
C -1.0151 0.4528 0.0658
C 1.2659 0.7965 -1.6735
H -0.1589 2.4687 -0.1175
H 0.1069 1.6909 1.4503
H 1.6767 -1.3260 -0.1600
O -2.0125 -0.8171 2.5382
B -0.7975 -1.2203 2.0711
H -1.5750 1.3624 -1.7976
H 1.2162 1.8239 -2.0447
H -0.6396 -1.6840 -0.0163
C -1.2264 0.3858 -1.4494
C 0.0610 0.0031 -2.1806
C 1.3086 0.8334 -0.1438
H -2.1761 -1.1546 3.4216
H -2.0121 -0.3351 -1.6859
H 0.8100 -2.2293 2.5316
H -1.9623 0.6518 0.5641
C -0.3476 -0.8321 0.6104
O -0.0366 -1.9920 2.9103
H -0.0574 0.1414 -3.2561
H 2.2200 1.3329 0.1869
H 2.1870 0.3600 -2.0659
C 0.0414 1.5150 0.3736
H 0.2508 -1.0626 -2.0309
H 1.6865 -0.5890 1.4351
C 1.1861 -0.5766 0.4632

O[C@@H]1C[C@@H]2CCC[C@H]1C2, C8H14O:

Rotational constants (GHz): 2.268, 1.748, 1.552

23
O[C@@H]1C[C@@H]2CCC[C@H]1C2
C 0.2449 0.4598 -1.5329
H 0.4003 -0.7830 2.4764
C -1.0147 0.0058 1.0183
H 2.9286 -0.6209 -0.4324
H -0.0551 -1.6228 -1.1467
H -1.1901 -0.9610 -2.3026
H -0.2952 1.2737 -2.0248
C -0.6733 -0.7518 -1.3650
H 2.0564 0.3861 1.4141
C 0.2418 -0.7989 1.3989
C -1.6859 -0.5580 -0.2364
H -1.1332 2.0417 0.1826
H 1.4478 1.8206 -0.3652
C 1.4136 -0.1022 0.6750
H 0.1847 -1.8424 1.0906
H -2.1693 -1.5104 -0.0086
C -0.4266 1.3830 0.6890
H -2.4732 0.1329 -0.5514
O 2.1772 -1.0672 -0.0375
H -1.7338 0.0472 1.8363
H -0.0841 1.8839 1.5978
C 0.7600 0.9899 -0.1925
H 1.0793 0.1941 -2.1831

OC[C@@H]1C[C@H]2CCC[C@@H]1C2, C9H16O:

Rotational constants (GHz): 2.415, 1.013, 0.903

26
OC[C@@H]1C[C@H]2CCC[C@@H]1C2
H 2.7086 2.3005 -0.6475
C -0.0895 -1.3327 -0.8419
H 2.7291 -0.4997 -0.4474
C -1.9255 -0.7686 0.7472
H -2.6159 -1.3607 0.1400
H 1.4029 -1.1055 1.5732
H 2.9984 0.5895 0.9117
H 0.7270 1.5591 0.5384
H -1.8135 0.4804 -1.8616
H -0.5264 -2.3870 1.0324
H 0.6952 0.4007 -1.9461
H -0.8388 -1.7365 -1.5241
C 2.4614 0.4742 -0.0358
H -1.0737 1.9465 -1.2385
C 0.9645 0.5401 0.2156
C -1.2105 0.8808 -1.0421
C 0.5414 -0.4938 1.2934
H 0.1753 -0.0192 2.2041
H -2.2740 -0.8334 1.7803
C 0.1441 0.1677 -1.0352
O 2.9124 1.4267 -0.9866
H -2.9774 1.0415 0.1991
C -0.5258 -1.3761 0.6234
H 0.8362 -1.8944 -0.9849
H -1.4767 1.3110 1.0486
C -1.9487 0.6890 0.2843